## Computed reaction enthalpies from bond strengths (gas phase, 298.15 K, bond dissociation enthalpies in kJ/mol, ±3 kJ/mol)

C=Cc1cccc(NC(=O)c2cn[nH]n2)c1 + [H][H] -> C=Cc1cccc(NC=O)c1 + c1cn[nH]n1: ΔH 1 kJ/mol
  broken: C-C in C=Cc1cccc(NC(=O)c2cn[nH]n2)c1 461, H-H in [H][H] 435
  formed: C-H in C=Cc1cccc(NC=O)c1 393, C-H in c1cn[nH]n1 502